Effects of one substituent (computed, isolated molecules, 298.15 K, ±2 kJ/mol)

Bond dissociation enthalpy:

| substituent | molecule | product | bond dissociation enthalpy (kJ/mol) |
| --- | --- | --- | --- |
| H | C#CCCCBr | C#CC[CH]CBr + [H] | 407.5 |
| 2-furyl | C#CCCC(Br)c1ccco1 | C#CC[CH]C(Br)c1ccco1 + [H] | 417.6 |
| methylthio | C#CCCC(Br)SC | C#CC[CH]C(Br)SC + [H] | 411.2 |
| phenyl | C#CCCC(Br)c1ccccc1 | C#CC[CH]C(Br)c1ccccc1 + [H] | 408.1 |
| methyl | C#CCCC(C)Br | C#CC[CH]C(C)Br + [H] | 408.1 |
| propargyl | C#CCCC(Br)CC#C | C#CC[CH]C(Br)CC#C + [H] | 409.9 |
| fluoromethyl | C#CCCC(Br)CF | C#CC[CH]C(Br)CF + [H] | 410.1 |
| difluoromethyl | C#CCCC(Br)C(F)F | C#CC[CH]C(Br)C(F)F + [H] | 411.0 |
| 4-(trifluoromethyl)phenyl | C#CCCC(Br)c1ccc(C(F)(F)F)cc1 | C#CC[CH]C(Br)c1ccc(C(F)(F)F)cc1 + [H] | 416.2 |

| substituent | molecule | product | bond dissociation enthalpy (kJ/mol) |
| --- | --- | --- | --- |
| nitro | N#CCNC(=O)NC[N+](=O)[O-] | N#CC[N]C(=O)NC[N+](=O)[O-] + [H] | 438.9 |
| H | CNC(=O)NCC#N | CNC(=O)[N]CC#N + [H] | 426.2 |
| isopropyl | CC(C)CNC(=O)NCC#N | CC(C)CNC(=O)[N]CC#N + [H] | 424.8 |
| tert-butyl | CC(C)(C)CNC(=O)NCC#N | CC(C)(C)CNC(=O)[N]CC#N + [H] | 425.6 |
| vinyl | C=CCNC(=O)NCC#N | C=CCNC(=O)[N]CC#N + [H] | 428.7 |
| benzyl | N#CCNC(=O)NCCc1ccccc1 | N#CC[N]C(=O)NCCc1ccccc1 + [H] | 432.9 |
| cyano | N#CCNC(=O)NCC#N | N#CC[N]C(=O)NCC#N + [H] | 435.1 |
| hydroxymethyl | N#CCNC(=O)NCCO | N#CC[N]C(=O)NCCO + [H] | 430.7 |
| carbamoyl | N#CCNC(=O)NCC(N)=O | N#CC[N]C(=O)NCC(N)=O + [H] | 431.2 |
| formyl | N#CCNC(=O)NCC=O | N#CC[N]C(=O)NCC=O + [H] | 432.5 |
| ethynyl | C#CCNC(=O)NCC#N | C#CCNC(=O)[N]CC#N + [H] | 429.1 |
| dimethylamino | CN(C)CNC(=O)NCC#N | CN(C)CNC(=O)[N]CC#N + [H] | 441.9 |
| phenyl | N#CCNC(=O)NCc1ccccc1 | N#CC[N]C(=O)NCc1ccccc1 + [H] | 428.3 |
| carboxy | N#CCNC(=O)NCC(=O)O | N#CC[N]C(=O)NCC(=O)O + [H] | 431.8 |
| ethyl | CCCNC(=O)NCC#N | CCCNC(=O)[N]CC#N + [H] | 426.2 |
| acetoxy | CC(=O)OCNC(=O)NCC#N | CC(=O)OCNC(=O)[N]CC#N + [H] | 438.4 |
| fluoro | N#CCNC(=O)NCF | N#CC[N]C(=O)NCF + [H] | 435.6 |
| trifluoromethyl | N#CCNC(=O)NCC(F)(F)F | N#CC[N]C(=O)NCC(F)(F)F + [H] | 432.9 |
| methoxycarbonyl | COC(=O)CNC(=O)NCC#N | COC(=O)CNC(=O)[N]CC#N + [H] | 431.1 |
| chloro | N#CCNC(=O)NCCl | N#CC[N]C(=O)NCCl + [H] | 433.7 |

Deprotonation enthalpy:

| substituent | molecule | product | deprotonation enthalpy (kJ/mol) |
| --- | --- | --- | --- |
| tert-butyl | C#CC1CC(=O)N(C(C)(C)C)C1 | C#CC1[CH-]C(=O)N(C(C)(C)C)C1 | 1544.6 |
| cyclopropyl | C#CC1CC(=O)N(C2CC2)C1 | C#CC1[CH-]C(=O)N(C2CC2)C1 | 1543.0 |
| nitro | C#CC1CC(=O)N([N+](=O)[O-])C1 | C#CC1[CH-]C(=O)N([N+](=O)[O-])C1 | 1454.2 |
| ethynyl | C#CC1CC(=O)N(C#C)C1 | C#CC1[CH-]C(=O)N(C#C)C1 | 1507.9 |
| acetamido | C#CC1CC(=O)N(NC(C)=O)C1 | C#CC1[CH-]C(=O)N(NC(C)=O)C1 | 1496.6 |
| carbamoyl | C#CC1CC(=O)N(C(N)=O)C1 | C#CC1[CH-]C(=O)N(C(N)=O)C1 | 1483.7 |
| dimethylamino | C#CC1CC(=O)N(N(C)C)C1 | C#CC1[CH-]C(=O)N(N(C)C)C1 | 1533.5 |
| fluoro | C#CC1CC(=O)N(F)C1 | C#CC1[CH-]C(=O)N(F)C1 | 1484.6 |
| hydroxy | C#CC1CC(=O)N(O)C1 | C#CC1[CH-]C(=O)N(O)C1 | 1498.5 |
| benzyl | C#CC1CC(=O)N(Cc2ccccc2)C1 | C#CC1[CH-]C(=O)N(Cc2ccccc2)C1 | 1534.9 |
| chloro | C#CC1CC(=O)N(Cl)C1 | C#CC1[CH-]C(=O)N(Cl)C1 | 1497.7 |
| H | C#CC1CNC(=O)C1 | C#CC1[CH-]C(=O)NC1 | 1549.3 |
| isopropyl | C#CC1CC(=O)N(C(C)C)C1 | C#CC1[CH-]C(=O)N(C(C)C)C1 | 1548.9 |
| phenyl | C#CC1CC(=O)N(c2ccccc2)C1 | C#CC1[CH-]C(=O)N(c2ccccc2)C1 | 1514.7 |
| methoxy | C#CC1CC(=O)N(OC)C1 | C#CC1[CH-]C(=O)N(OC)C1 | 1514.2 |
| vinyl | C#CC1CC(=O)N(C=C)C1 | C#CC1[CH-]C(=O)N(C=C)C1 | 1517.6 |
| amino | C#CC1CC(=O)N(N)C1 | C#CC1[CH-]C(=O)N(N)C1 | 1530.3 |
| cyano | C#CC1CC(=O)N(C#N)C1 | C#CC1[CH-]C(=O)N(C#N)C1 | 1465.2 |
| formyl | C#CC1CC(=O)N(C=O)C1 | C#CC1[CH-]C(=O)N(C=O)C1 | 1474.6 |
| mercapto | C#CC1CC(=O)N(S)C1 | C#CC1[CH-]C(=O)N(S)C1 | 1518.0 |